A relaxed molecule: computed positions (Å); atoms in the order of the SMILES, hydrogens last

{"atoms": ["C", "C", "C", "C", "C", "C", "C", "O", "N", "N", "N", "C", "C", "H", "H", "H", "H", "H", "H", "H", "H", "H"],
 "positions": [[-0.488, -3.593, 0.133], [-0.139, -2.148, -0.081], [0.929, -1.557, 0.588], [1.263, -0.224, 0.369], [0.537, 0.548, -0.532], [0.868, 2.004, -0.756], [-0.14, 2.869, -0.046], [-1.086, 3.404, -0.568], [0.141, 2.945, 1.349], [-0.732, 3.596, 1.965], [-1.466, 4.165, 2.595], [-0.537, -0.037, -1.202], [-0.869, -1.367, -0.978], [-0.16, -4.202, -0.71], [-1.564, -3.726, 0.234], [-0.011, -3.983, 1.031], [1.507, -2.143, 1.291], [2.092, 0.219, 0.906], [0.821, 2.253, -1.813], [1.862, 2.225, -0.372], [-1.12, 0.556, -1.896], [-1.707, -1.803, -1.507]]}

Bonds of each atom but hydrogen, with their lengths:
C1: C2 1.502, H14 1.090, H15 1.089, H16 1.089
C2: C1 1.502, C3 1.392, C13 1.396
C3: C2 1.392, C4 1.392, H17 1.082
C4: C3 1.392, C5 1.391, H18 1.083
C5: C4 1.391, C6 1.510, C12 1.394
C6: C5 1.510, C7 1.506, H19 1.087, H20 1.088
C7: C6 1.506, O8 1.206, N9 1.425
O8: C7 1.206
N9: C7 1.425, N10 1.251
N10: N9 1.251, N11 1.122
N11: N10 1.122
C12: C5 1.394, C13 1.389, H21 1.083
C13: C2 1.396, C12 1.389, H22 1.083

Double bonds: C7=O8, N9=N10, N10=N11
Aromatic bonds: C2:C3, C2:C13, C3:C4, C4:C5, C5:C12, C12:C13

SMILES: Cc1ccc(CC(=O)N=[N+]=[N-])cc1